## Calculated electron affinities of radicals (isolated molecules, 298.15 K, ±0.5 kcal/mol)

| radical | anion | electron affinity (kcal/mol) |
| --- | --- | --- |
| [C]#CCC(N)[SiH3] | [C-]#CCC(N)[SiH3] | 73.3 |
| C#CCC([NH])[SiH3] | C#CCC([NH-])[SiH3] | 28.7 |
| O=C([CH]O)OCO | O=C([CH-]O)OCO | 37.2 |
| COC(=O)C(=O)[CH]CC(=O)[SiH3] | COC(=O)C(=O)[CH-]CC(=O)[SiH3] | 57.2 |
| COC(=O)C(=O)C[CH]C(=O)[SiH3] | COC(=O)C(=O)C[CH-]C(=O)[SiH3] | 63.5 |
| CC(CCF)OP([O])(=O)O | CC(CCF)OP(=O)([O-])O | 103.2 |
| [NH]C(C=O)C(=O)OCCl | [NH-]C(C=O)C(=O)OCCl | 48.0 |
| N[C](C=O)C(=O)OCCl | N[C-](C=O)C(=O)OCCl | 52.0 |
| [CH2]C(=O)CC(=O)CC(=O)Br | [CH2-]C(=O)CC(=O)CC(=O)Br | 63.0 |
| CC(=O)[CH]C(=O)CC(=O)Br | CC(=O)[CH-]C(=O)CC(=O)Br | 77.1 |
| CC(=O)CC(=O)[CH]C(=O)Br | CC(=O)CC(=O)[CH-]C(=O)Br | 88.1 |
| [S]c1cccc(S)c1 | [S-]c1cccc(S)c1 | 58.8 |
| C=CC[N]C(=O)CC(F)(F)F | C=CC[N-]C(=O)CC(F)(F)F | 75.5 |
| C=CCNC(=O)[CH]C(F)(F)F | C=CCNC(=O)[CH-]C(F)(F)F | 58.4 |